Geometry and vibrations of O=Cc1cc2ccc(C(=O)O)cc2o1, C10H6O4, calculated (gas phase, Å, at the energy minimum)

20
O=Cc1cc2ccc(C(=O)O)cc2o1 C10H6O4
C 0.090 0.710 -1.056
C 0.705 0.275 1.697
H 1.469 3.769 -2.568
O -2.395 -4.315 0.645
H 1.778 2.125 1.533
H -0.143 0.873 -2.096
H 0.940 0.115 2.739
C -0.730 -1.881 1.295
C 1.170 1.389 1.029
C -0.080 -0.643 0.986
H -0.756 -2.416 2.228
H -2.505 -3.511 -1.209
C -2.143 -3.457 -0.171
O -1.129 -1.394 -0.882
O 1.070 2.945 -2.263
C -1.336 -2.278 0.146
C 1.409 2.832 -0.962
O 2.080 3.657 -0.396
C -0.362 -0.399 -0.363
C 0.867 1.605 -0.330

Frequencies (harmonic, cm-1): 54, 66, 123, 140, 174, 199, 284, 315, 316, 376, 434, 484, 517, 558, 612, 617, 627, 650, 748, 754, 758, 778, 839, 850, 868, 911, 952, 987, 991, 1006, 1085, 1140, 1153, 1184, 1221, 1277, 1281, 1333, 1387, 1398, 1425, 1458, 1522, 1601, 1629, 1666, 1749, 1799, 2980, 3203, 3221, 3236, 3269, 3778
Zero-point energy: 88.6 kcal/mol
Entropy at 298.15 K (vibrations below 60 cm^-1 counted as 60): 436.7 J/(mol K)
Rotational constants (GHz): 2.383, 0.335, 0.294